Isomers (calculated, gas phase, 298.15 K, ±0.02 eV):

C7H8BrN:

{"isomer": "CCc1cccc(Br)n1", "enthalpy_above_the_lowest_of_these_ev": 0.000}
{"isomer": "CCc1ccncc1Br", "enthalpy_above_the_lowest_of_these_ev": 0.112}
{"isomer": "NCc1ccccc1Br", "enthalpy_above_the_lowest_of_these_ev": 0.114}
{"isomer": "CCc1cnccc1Br", "enthalpy_above_the_lowest_of_these_ev": 0.115}
{"isomer": "CCc1cncc(Br)c1", "enthalpy_above_the_lowest_of_these_ev": 0.161}

C10H13N:

{"isomer": "NC[C@@H]1CCc2ccccc21", "enthalpy_above_the_lowest_of_these_ev": 0.000}
{"isomer": "C/C=C(/C)c1ccc(N)cc1", "enthalpy_above_the_lowest_of_these_ev": 0.344}
{"isomer": "C/C=C/c1ncc(C)cc1C", "enthalpy_above_the_lowest_of_these_ev": 0.392}
{"isomer": "CC/C=N/Cc1ccccc1", "enthalpy_above_the_lowest_of_these_ev": 0.643}
{"isomer": "c1cc(CCC2CC2)ccn1", "enthalpy_above_the_lowest_of_these_ev": 1.089}
{"isomer": "CC#C[C@H]1CC[C@H](C#N)CC1", "enthalpy_above_the_lowest_of_these_ev": 1.562}